Bond strengths (calculated, isolated molecules, 298.15 K, ±0.5 kcal/mol):

**CC(=O)NCC=CC(=O)CCO**

bond	radicals formed	bond dissociation enthalpy (kcal/mol)
C-H	CC(=O)NCC=[C]C(=O)CCO + hydrogen atom, [H]	108.7
O-H	CC(=O)NCC=CC(=O)CC[O] + hydrogen atom, [H]	107.9
C-H	CC(=O)NC[C]=CC(=O)CCO + hydrogen atom, [H]	107.5
N-H	CC(=O)[N]CC=CC(=O)CCO + hydrogen atom, [H]	107.3
C-H	[CH2]C(=O)NCC=CC(=O)CCO + hydrogen atom, [H]	98.7
C-C	[CH]=CCNC(C)=O + O=[C]CCO	97.7
C-O	[CH2]CC(=O)C=CCNC(C)=O + hydroxyl radical, [OH]	96.1
C-N	acetyl radical, C[C]=O + [NH]CC=CC(=O)CCO	95.9
C-H	CC(=O)NCC=CC(=O)C[CH]O + hydrogen atom, [H]	95.2
C-C	[CH2]NC(C)=O + [CH]=CC(=O)CCO	94.9
C-H	CC(=O)NCC=CC(=O)[CH]CO + hydrogen atom, [H]	93.4
C-C	methyl radical, [CH3] + O=[C]NCC=CC(=O)CCO	88.9
C-C	CC(=O)NCC=C[C]=O + [CH2]CO	86.3
C-C	[CH2]C(=O)C=CCNC(C)=O + [CH2]O	83.2
C-N	CC([NH])=O + [CH2]C=CC(=O)CCO	77.6
C-H	CC(=O)N[CH]C=CC(=O)CCO + hydrogen atom, [H]	75.8

**CC(=O)NCC=CC(=O)CCc1ccccc1**

bond	radicals formed	bond dissociation enthalpy (kcal/mol)
C-H	CC(=O)NCC=CC(=O)CCc1[c]cccc1 + hydrogen atom, [H]	113.2
C-H	CC(=O)NCC=CC(=O)CCc1cc[c]cc1 + hydrogen atom, [H]	113.0
C-H	CC(=O)NCC=CC(=O)CCc1c[c]ccc1 + hydrogen atom, [H]	112.5
N-H	CC(=O)[N]CC=CC(=O)CCc1ccccc1 + hydrogen atom, [H]	108.5
C-H	CC(=O)NC[C]=CC(=O)CCc1ccccc1 + hydrogen atom, [H]	106.3
C-H	CC(=O)NCC=[C]C(=O)CCc1ccccc1 + hydrogen atom, [H]	106.0
C-C	[CH2]CC(=O)C=CCNC(C)=O + phenyl radical, [c]1ccccc1	103.5
C-H	[CH2]C(=O)NCC=CC(=O)CCc1ccccc1 + hydrogen atom, [H]	99.2
C-C	[CH]=CCNC(C)=O + O=[C]CCc1ccccc1	97.3
C-N	acetyl radical, C[C]=O + [NH]CC=CC(=O)CCc1ccccc1	97.3
C-C	[CH2]NC(C)=O + [CH]=CC(=O)CCc1ccccc1	95.6
C-H	CC(=O)NCC=CC(=O)[CH]Cc1ccccc1 + hydrogen atom, [H]	91.9
C-C	methyl radical, [CH3] + O=[C]NCC=CC(=O)CCc1ccccc1	89.3
C-H	CC(=O)NCC=CC(=O)C[CH]c1ccccc1 + hydrogen atom, [H]	88.9
C-C	CC(=O)NCC=C[C]=O + [CH2]Cc1ccccc1	85.4
C-N	CC([NH])=O + [CH2]C=CC(=O)CCc1ccccc1	78.8
C-C	[CH2]C(=O)C=CCNC(C)=O + benzyl radical, [CH2]c1ccccc1	73.0
C-H	CC(=O)N[CH]C=CC(=O)CCc1ccccc1 + hydrogen atom, [H]	71.7

**CC(=O)NCC=CC(=O)CCl**

bond	radicals formed	bond dissociation enthalpy (kcal/mol)
C-H	CC(=O)NCC=[C]C(=O)CCl + hydrogen atom, [H]	109.2
N-H	CC(=O)[N]CC=CC(=O)CCl + hydrogen atom, [H]	108.5
C-H	CC(=O)NC[C]=CC(=O)CCl + hydrogen atom, [H]	107.6
C-H	[CH2]C(=O)NCC=CC(=O)CCl + hydrogen atom, [H]	98.6
C-C	[CH]=CCNC(C)=O + O=[C]CCl	96.2
C-N	acetyl radical, C[C]=O + [NH]CC=CC(=O)CCl	95.9
C-C	[CH2]NC(C)=O + [CH]=CC(=O)CCl	95.2
C-H	CC(=O)NCC=CC(=O)[CH]Cl + hydrogen atom, [H]	89.2
C-C	methyl radical, [CH3] + O=[C]NCC=CC(=O)CCl	88.6
C-C	CC(=O)NCC=C[C]=O + [CH2]Cl	79.2
C-N	CC([NH])=O + [CH2]C=CC(=O)CCl	77.1
C-Cl	[CH2]C(=O)C=CCNC(C)=O + chlorine atom, [Cl]	75.5
C-H	CC(=O)N[CH]C=CC(=O)CCl + hydrogen atom, [H]	74.2